Computed enthalpies of isomers (isolated molecules, 298.15 K):

C14H21N5O2 (±0.9 kcal/mol)

isomer: relative enthalpy (kcal/mol)
O=C(Nc1nccnn1)[C@@H]1CC[C@H]2CCCC[C@@H]2OCN1: 0.0
CN([C@@]12CCC[C@@H]1N(C=O)C2)[C@@]1(NN)C[C@@]2(C#N)C[C@H]2O1: 52.2
CCO/C(=N/c1c[nH]c(CCO)c1)c1cnnn1C(C)C: 11.3
C#Cc1nc(C(=O)N([C@@H]2CC[C@@H](N)NC2)C(C)(C)C)no1: 49.0

C12H16F2N2S (±0.3 kcal/mol)

C[C@@]12CCc3nsnc3[C@H]1CC[C@H](C(F)F)C2: 0.5
C[C@@]12CCc3nsnc3[C@@H]1CC[C@@H](C(F)F)C2: 0.0
C[C@@]12CCc3nsnc3[C@H]1CC[C@@H](C(F)F)C2: 4.1
C[C@@]12CCc3nsnc3[C@@H]1CC[C@H](C(F)F)C2: 4.0

C12H16N2O5S2 (±0.3 kcal/mol)

COC(=O)c1onnc1C(=O)OCS[C@]1(SC)C[C@@H](C)C1: 0.0
COC(=O)c1onnc1C(=O)OCS[C@]1(SC)C[C@H](C)C1: 0.2

C11H18F3NOSi (±0.3 kcal/mol)

C[Si](C)(C)[C@@H]1C[C@@H](C#N)C[C@H](OC(F)(F)F)C1: 0.0
C[Si](C)(C)[C@@H]1C[C@H](C#N)C[C@@H](OC(F)(F)F)C1: 0.0
C[Si](C)(C)[C@@H]1C[C@@H](C#N)C[C@@H](OC(F)(F)F)C1: 2.0
C[Si](C)(C)[C@@H]1C[C@H](C#N)C[C@H](OC(F)(F)F)C1: 0.3

C6H13BrO (±0.4 kcal/mol)

CC[C@@H](Br)CCOC: 11.3
CC(C)(C)[C@@H](Br)CO: 0.0
CC[C@@H](Br)CCCO: 2.3
OCCCCCCBr: 5.7
COCCCCCBr: 15.0
CC(C)C[C@@H](O)CBr: 0.4

C10H8N2O4 (±0.7 kcal/mol)

N#CCC(=O)[C@@H](O)c1ccc([N+](=O)[O-])cc1: 7.1
O=C/C=N/C(=O)Cc1ccc([N+](=O)[O-])cc1: 15.9
NC(=O)CC(=C=O)c1ccc([N+](=O)[O-])cc1: 0.0
O=[N+]([O-])/C=C/C=C/c1ccc([N+](=O)[O-])cc1: 76.9
O=[N+]([O-])c1ccc([C@@H]2[C@@H]3[C@H]2[C@H]3[N+](=O)[O-])cc1: 108.3
N#C[C@@H](O)C(=O)Cc1ccc([N+](=O)[O-])cc1: 10.2
O=[N+]([O-])C1=C[C@@H](c2ccc([N+](=O)[O-])cc2)C1: 91.5
N#Cc1ccc([C@@H](O)C(=O)C[N+](=O)[O-])cc1: 8.8

C9H10N2O2 (±0.2 kcal/mol)

Nc1ccc([C@@H]2C[C@@H]2[N+](=O)[O-])cc1: 1.7
Nc1ccc([C@@H]2C[C@H]2[N+](=O)[O-])cc1: 0.0

C15H23ClN3OP (±0.3 kcal/mol)

C=C(/C=C\Cl)C[C@@](C)(CCP(C)C)c1nn(C)nc1C=O: 1.6
C=C(/C=C/Cl)C[C@@](C)(CCP(C)C)c1nn(C)nc1C=O: 0.0